Reaction energies (calculated, isolated molecules, 298.15 K, from a machine-learned potential, ±0.03 eV)

reaction: type | ΔH (eV) | Gibbs energy of reaction (eV)
- CC(CS)N[N+](=O)[O-] + methane, C ⇌ CCN[N+](=O)[O-] + CCS: exchange of groups with methane | 0.257 | 0.153
- CC(CS)N[N+](=O)[O-] + chlorine, ClCl ⇌ O=[N+]([O-])NC(CS)CCl + hydrogen chloride, Cl: chlorination of a saturated carbon | -1.133 | -1.115
- NCc1cscc1[N+](=O)[O-] + chlorine, ClCl ⇌ NC(Cl)c1cscc1[N+](=O)[O-] + hydrogen chloride, Cl: chlorination of a saturated carbon | -1.384 | -1.357
- NCc1cscc1[N+](=O)[O-] + methane, C ⇌ methylamine, CN + Cc1cscc1[N+](=O)[O-]: exchange of groups with methane | 0.187 | 0.087